A distorted molecule, calculated positions (Å) and forces (eV/Å, ±0.009). Atoms in the order of the SMILES, hydrogens last

# CC(=O)Cc1ccncc1

Energy above the relaxed shape: 1.249 eV

| atom | x (Å) | y (Å) | z (Å) | Fx (eV/Å) | Fy (eV/Å) | Fz (eV/Å) |
| --- | --- | --- | --- | --- | --- | --- |
| C1 | 1.410 | 1.554 | -1.539 | 0.814 | -0.873 | -0.125 |
| C2 | 1.978 | 0.337 | -0.692 | -13.332 | 13.444 | 5.627 |
| O3 | 2.696 | -0.384 | -1.005 | 11.630 | -11.671 | -5.079 |
| C4 | 1.246 | 0.359 | 0.732 | 0.524 | -0.748 | -0.331 |
| C5 | -0.123 | -0.261 | 0.633 | 0.309 | 0.069 | -0.056 |
| C6 | -0.275 | -1.586 | 0.230 | -0.082 | -0.015 | -0.016 |
| C7 | -1.553 | -2.120 | 0.137 | 0.038 | -0.002 | -0.010 |
| N8 | -2.669 | -1.437 | 0.411 | -0.023 | -0.033 | -0.018 |
| C9 | -2.515 | -0.168 | 0.789 | 0.015 | 0.032 | 0.020 |
| C10 | -1.280 | 0.459 | 0.912 | -0.011 | 0.007 | 0.002 |
| H11 | 1.729 | 2.508 | -1.116 | 0.116 | -0.161 | 0.095 |
| H12 | 1.822 | 1.439 | -2.535 | -0.087 | 0.234 | -0.235 |
| H13 | 0.321 | 1.566 | -1.578 | 0.054 | -0.239 | 0.117 |
| H14 | 1.894 | -0.251 | 1.360 | -0.105 | -0.032 | 0.273 |
| H15 | 1.166 | 1.358 | 1.161 | 0.165 | 0.028 | -0.265 |
| H16 | 0.590 | -2.190 | -0.011 | -0.017 | -0.019 | 0.019 |
| H17 | -1.690 | -3.148 | -0.172 | -0.005 | -0.004 | 0.000 |
| H18 | -3.424 | 0.377 | 1.010 | 0.001 | -0.006 | -0.006 |
| H19 | -1.225 | 1.492 | 1.231 | -0.004 | -0.014 | -0.010 |